Deprotonation enthalpies of CS(=O)CC(=O)C=[N+]=[N-] (computed, gas phase, 298.15 K, ±0.5 kcal/mol):

{"ion_formed": "CS(=O)[CH-]C(=O)C=[N+]=[N-]", "atom": "C", "deprotonation_enthalpy_kcal_per_mol": 344.0}
{"ion_formed": "[CH2-]S(=O)CC(=O)C=[N+]=[N-]", "atom": "C", "deprotonation_enthalpy_kcal_per_mol": 364.0}